Bond strengths of CS(=O)(=O)C1C(=O)NC(=O)C1c1ccccc1 (calculated, gas phase, 298.15 K, from a machine-learned potential, ±3 kJ/mol)

{"bond": "C-S", "radicals_formed": "[CH3] + O=C1NC(=O)C([S](=O)=O)C1c1ccccc1", "bond_dissociation_enthalpy_kj_per_mol": 314}
{"bond": "C-S", "radicals_formed": "C[S](=O)=O + O=C1[CH]C(c2ccccc2)C(=O)N1", "bond_dissociation_enthalpy_kj_per_mol": 273}
{"bond": "C-C", "radicals_formed": "CS(=O)(=O)C1[CH]C(=O)NC1=O + [c]1ccccc1", "bond_dissociation_enthalpy_kj_per_mol": 411}
{"bond": "C-H", "radicals_formed": "[CH2]S(=O)(=O)C1C(=O)NC(=O)C1c1ccccc1 + [H]", "bond_dissociation_enthalpy_kj_per_mol": 438}
{"bond": "C-H", "radicals_formed": "CS(=O)(=O)[C]1C(=O)NC(=O)C1c1ccccc1 + [H]", "bond_dissociation_enthalpy_kj_per_mol": 411}
{"bond": "N-H", "radicals_formed": "CS(=O)(=O)C1C(=O)[N]C(=O)C1c1ccccc1 + [H]", "bond_dissociation_enthalpy_kj_per_mol": 516}
{"bond": "C-H", "radicals_formed": "CS(=O)(=O)C1[C](c2ccccc2)C(=O)NC1=O + [H]", "bond_dissociation_enthalpy_kj_per_mol": 346}
{"bond": "C-H", "radicals_formed": "CS(=O)(=O)C1C(=O)NC(=O)C1c1[c]cccc1 + [H]", "bond_dissociation_enthalpy_kj_per_mol": 472}
{"bond": "C-H", "radicals_formed": "CS(=O)(=O)C1C(=O)NC(=O)C1c1c[c]ccc1 + [H]", "bond_dissociation_enthalpy_kj_per_mol": 472}
{"bond": "C-H", "radicals_formed": "CS(=O)(=O)C1C(=O)NC(=O)C1c1cc[c]cc1 + [H]", "bond_dissociation_enthalpy_kj_per_mol": 473}